## Calculated bonds broken and formed (isolated molecules, 298.15 K, bond dissociation enthalpies in kJ/mol, ±2 kJ/mol)

CC(=O)c1ccccc1C(C)C + F (hydrogen fluoride) -> CF (fluoromethane) + CCc1ccccc1C(C)=O: ΔH 59 kJ/mol
  broken: C-C in CC(=O)c1ccccc1C(C)C 318, F-H in F (hydrogen fluoride) 570
  formed: C-F in CF (fluoromethane) 461, C-H in CCc1ccccc1C(C)=O 368